Conformers (calculated, gas phase, atoms numbered as in the SMILES, hydrogens last, machine-learned potential, ±0.4 kJ/mol)

C[Si](C)(C)c1cc(F)c(CC(=O)c2onc3ncccc23)cn1

| conformer | shape | ΔE (kJ/mol) |
| --- | --- | --- |
| 1 | C1-Si2-C5-C6 -119°; C7-C9-C10-C11 71°; C9-C10-C11-O12 2°; C10-C11-C13-O14 0° | 0.0 |
| 2 | C1-Si2-C5-C6 121°; C7-C9-C10-C11 121°; C9-C10-C11-O12 108°; C10-C11-C13-O14 -5° | 2.4 |
| 3 | C1-Si2-C5-C6 -117°; C7-C9-C10-C11 121°; C9-C10-C11-O12 112°; C10-C11-C13-O14 -5° | 2.5 |

C(#C[C@H]1N[C@H]2CCOC[C@@H]2N1)c1ncccc1CNc1nn[nH]n1

| conformer | shape | ΔE (kJ/mol) |
| --- | --- | --- |
| 1 | C16-C17-C18-N19 -100°; C17-C18-N19-C20 -152°; C18-N19-C20-N21 -22°; N4 on C5 equatorial; N11 on C10 equatorial; hydrogen bond N23-H···O8 2.13 Å | 0.0 |
| 2 | C16-C17-C18-N19 -107°; C17-C18-N19-C20 -160°; C18-N19-C20-N21 158°; N4 on C5 equatorial; N11 on C10 equatorial | 1.8 |
| 3 | C16-C17-C18-N19 129°; C17-C18-N19-C20 -54°; C18-N19-C20-N21 152°; N4 on C5 equatorial; N11 on C10 equatorial | 7.3 |
| 4 | C16-C17-C18-N19 -106°; C17-C18-N19-C20 -143°; C18-N19-C20-N21 -19°; N4 on C5 equatorial; N11 on C10 equatorial | 8.6 |

C(#C[C@H]1N[C@@H]2CCOC[C@@H]2N1)c1ncccc1CNc1nn[nH]n1

| conformer | shape | ΔE (kJ/mol) |
| --- | --- | --- |
| 1 | C16-C17-C18-N19 121°; C17-C18-N19-C20 -56°; C18-N19-C20-N21 163°; N4 on C5 equatorial; N11 on C10 axial; hydrogen bond N19-H···N4 2.12 Å | 0.0 |
| 2 | C16-C17-C18-N19 120°; C17-C18-N19-C20 -57°; C18-N19-C20-N21 163°; N4 on C5 equatorial; N11 on C10 axial; hydrogen bond N19-H···N4 2.16 Å | 2.6 |
| 3 | C16-C17-C18-N19 -126°; C17-C18-N19-C20 53°; C18-N19-C20-N21 -161°; N4 on C5 equatorial; N11 on C10 axial; hydrogen bond N19-H···N4 2.08 Å | 6.1 |
| 4 | C16-C17-C18-N19 -82°; C17-C18-N19-C20 -73°; C18-N19-C20-N21 125°; hydrogen bond N23-H···N4 1.98 Å | 19.6 |
| 5 | C16-C17-C18-N19 -101°; C17-C18-N19-C20 -124°; C18-N19-C20-N21 -21°; N4 on C5 equatorial; N11 on C10 axial | 23.6 |

C(#C[C@@H]1N[C@@H]2CCOC[C@@H]2N1)c1ncccc1CNc1nn[nH]n1

| conformer | shape | ΔE (kJ/mol) |
| --- | --- | --- |
| 1 | C16-C17-C18-N19 -61°; C17-C18-N19-C20 -76°; C18-N19-C20-N21 155°; N4 on C5 axial; N11 on C10 equatorial; hydrogen bond N23-H···O8 1.99 Å | 0.0 |
| 2 | C16-C17-C18-N19 -113°; C17-C18-N19-C20 63°; C18-N19-C20-N21 18°; N4 on C5 axial; N11 on C10 equatorial; hydrogen bond N19-H···N11 2.21 Å | 1.2 |
| 3 | C16-C17-C18-N19 130°; C17-C18-N19-C20 -47°; C18-N19-C20-N21 -31°; N4 on C5 axial; N11 on C10 equatorial | 4.3 |
| 4 | C16-C17-C18-N19 -84°; C17-C18-N19-C20 -71°; C18-N19-C20-N21 120°; N4 on C5 axial; N11 on C10 equatorial; hydrogen bond N23-H···N11 2.01 Å | 11.2 |
| 5 | C16-C17-C18-N19 128°; C17-C18-N19-C20 -49°; C18-N19-C20-N21 -27°; hydrogen bond N19-H···N11 2.19 Å | 12.4 |

C[C@H]1CC[C@H]1NC(=O)Nc1nc(S(C)(=O)=O)n[nH]1

| conformer | shape | ΔE (kJ/mol) |
| --- | --- | --- |
| 1 | C4-C5-N6-C7 -179°; C5-N6-C7-O8 7°; N6-C7-N9-C10 -179°; C7-N9-C10-N11 178°; N11-C12-S13-C14 -178°; hydrogen bond N18-H···O8 2.08 Å | 0.0 |
| 2 | C4-C5-N6-C7 -121°; C5-N6-C7-O8 -2°; N6-C7-N9-C10 -178°; C7-N9-C10-N11 178°; N11-C12-S13-C14 -179°; hydrogen bond N18-H···O8 2.07 Å | 1.4 |
| 3 | C4-C5-N6-C7 -176°; C5-N6-C7-O8 2°; N6-C7-N9-C10 180°; C7-N9-C10-N11 -180°; N11-C12-S13-C14 -178°; hydrogen bond N18-H···O8 2.07 Å | 5.0 |
| 4 | C4-C5-N6-C7 -178°; C5-N6-C7-O8 -179°; N6-C7-N9-C10 -177°; C7-N9-C10-N11 176°; N11-C12-S13-C14 178°; hydrogen bond N18-H···O8 2.07 Å | 5.1 |

C[C@H]1CC[C@@H]1NC(=O)Nc1nc(S(C)(=O)=O)n[nH]1

| conformer | shape | ΔE (kJ/mol) |
| --- | --- | --- |
| 1 | C4-C5-N6-C7 166°; C5-N6-C7-O8 -6°; N6-C7-N9-C10 -180°; C7-N9-C10-N11 180°; N11-C12-S13-C14 -176°; hydrogen bond N18-H···O8 2.07 Å | 0.0 |
| 2 | C4-C5-N6-C7 103°; C5-N6-C7-O8 6°; N6-C7-N9-C10 -179°; C7-N9-C10-N11 178°; N11-C12-S13-C14 178°; hydrogen bond N18-H···O8 2.07 Å | 0.5 |
| 3 | C4-C5-N6-C7 164°; C5-N6-C7-O8 -6°; N6-C7-N9-C10 177°; C7-N9-C10-N11 -178°; N11-C12-S13-C14 -56°; hydrogen bond N18-H···O8 2.08 Å | 2.7 |
| 4 | C4-C5-N6-C7 173°; C5-N6-C7-O8 179°; N6-C7-N9-C10 -180°; C7-N9-C10-N11 -178°; N11-C12-S13-C14 60°; hydrogen bond N18-H···O8 2.07 Å | 3.8 |
| 5 | C4-C5-N6-C7 -53°; C5-N6-C7-O8 -1°; N6-C7-N9-C10 180°; C7-N9-C10-N11 180°; N11-C12-S13-C14 -53°; hydrogen bond N18-H···O8 2.08 Å | 6.8 |